Tautomeric equilibria, computed (isolated molecules, 298.15 K, ±1.4 kJ/mol)

tautomer A: tautomer B; ΔH (A to B) (kJ/mol); ΔG (A to B) (kJ/mol)
CC(=O)C#CO: CC(=O)C=C=O; -153.4; -151.0
C=C(O)C=C=O: CC(=O)C=C=O; -62.5; -65.4
CC(O)=CC=C=O: CC(=O)CC=C=O; -34.6; -35.3
CC(O)=CC#CO: CC(=O)CC=C=O; -143.2; -142.9
CC(=O)CC#CO: CC(=O)CC=C=O; -131.8; -127.4
CC(=O)NC#CO: CC(=O)NC=C=O; -130.7; -127.6
C=C(O)NC=C=O: CC(=O)NC=C=O; -103.6; -103.7
CC(O)=NC=C=O: CC(=O)NC=C=O; -43.0; -41.7
CC(O)=NC#CO: CC(=O)NC=C=O; -159.4; -156.9
C=C(O)OC#CO: CC(=O)OC=C=O; -257.2; -252.9
C=C(O)OC=C=O: CC(=O)OC=C=O; -119.0; -118.2
CC(=O)OC#CO: CC(=O)OC=C=O; -156.2; -149.6
CC(C)(C)C#CO: CC(C)(C)C=C=O; -128.9; -123.3
CCC#CO: CCC=C=O; -125.4; -121.0